# Conformers of C(=C\[C@@]12CCC[C@@H]1CNC2)/Oc1nnsn1, computed (gas phase, atoms numbered as in the SMILES, hydrogens last, from a machine-learned potential, ±0.4 kJ/mol)

| conformer | shape | energy above the lowest (kJ/mol) |
| --- | --- | --- |
| 1 | C1-C2-C3-C4 2°; C2-C1-O11-C12 -168°; C1-O11-C12-N13 -177° | 0.0 |
| 2 | C1-C2-C3-C4 119°; C2-C1-O11-C12 167°; C1-O11-C12-N13 176° | 2.6 |
| 3 | C1-C2-C3-C4 -140°; C2-C1-O11-C12 153°; C1-O11-C12-N13 -8° | 3.4 |
| 4 | C1-C2-C3-C4 123°; C2-C1-O11-C12 -180°; C1-O11-C12-N13 -1° | 4.7 |
| 5 | C1-C2-C3-C4 119°; C2-C1-O11-C12 -174°; C1-O11-C12-N13 4° | 6.1 |